Bond lengths and angles of CO[C@]1(C(=O)O)OCC[C@H]1Cl, calculated (isolated molecules, atoms numbered as in the SMILES, hydrogens last):

bond: length (Å)
- C1-O2: 1.424
- O2-C3: 1.389
- C3-C4: 1.542
- C4=O5: 1.196
- C4-O6: 1.334
- C3-O7: 1.411
- O7-C8: 1.445
- C8-C9: 1.527
- C9-C10: 1.519
- C10-Cl11: 1.784
- C10-C3: 1.528
- C1-H12: 1.090
- C1-H13: 1.084
- C1-H14: 1.090
- O6-H15: 0.969
- C8-H16: 1.087
- C8-H17: 1.088
- C9-H18: 1.086
- C9-H19: 1.088
- C10-H20: 1.083

angle: value (degrees)
- C1-O2-C3: 114.2
- O2-C3-C4: 111.5
- O2-C3-O7: 112.3
- O2-C3-C10: 105.1
- C4-C3-O7: 108.6
- C4-C3-C10: 114.3
- O7-C3-C10: 104.9
- C3-C4-O5: 121.5
- C3-C4-O6: 115.2
- O5-C4-O6: 123.3
- C3-O7-C8: 109.7
- O7-C8-C9: 106.0
- C8-C9-C10: 102.4
- C9-C10-Cl11: 110.4